## Bonds broken and formed, calculated (gas phase, 298.15 K, bond dissociation enthalpies in kJ/mol, ±2 kJ/mol)

C=CCC(CC=O)C(=O)O + ammonia (N) -> C=CCC(N)CC=O + formic acid (O=CO): ΔH 57.5 kJ/mol
  broken: C-C in C=CCC(CC=O)C(=O)O 384.1, N-H in ammonia (N) 448.6
  formed: C-N in C=CCC(N)CC=O 363.6, C-H in formic acid (O=CO) 411.6

C=CCC(CCc1ccccc1)C(=O)O + ammonia (N) -> C=CCC(N)C(=O)O + ethylbenzene (CCc1ccccc1): ΔH 33.5 kJ/mol
  broken: C-C in C=CCC(CCc1ccccc1)C(=O)O 352.7, N-H in ammonia (N) 448.6
  formed: C-N in C=CCC(N)C(=O)O 342.0, C-H in ethylbenzene (CCc1ccccc1) 425.8

C=CCCC(C(=O)O)c1ccc([N+](=O)[O-])cc1 + chlorine (ClCl) -> C=CCC(Cl)C(C(=O)O)c1ccc([N+](=O)[O-])cc1 + hydrogen chloride (Cl): ΔH -122.9 kJ/mol
  broken: C-H in C=CCCC(C(=O)O)c1ccc([N+](=O)[O-])cc1 418.2, Cl-Cl in chlorine (ClCl) 242.0
  formed: C-Cl in C=CCC(Cl)C(C(=O)O)c1ccc([N+](=O)[O-])cc1 352.0, H-Cl in hydrogen chloride (Cl) 431.1

CC#CC(CN)C(=O)O + hydrogen sulfide (S) -> O=C(O)S + CC#CCCN: ΔH 13.9 kJ/mol
  broken: C-C in CC#CC(CN)C(=O)O 334.9, S-H in hydrogen sulfide (S) 380.5
  formed: C-S in O=C(O)S 326.6, C-H in CC#CCCN 374.9